# Calculated deprotonation enthalpies (gas phase, 298.15 K, ±2 kJ/mol)

## CC(CC#N)C(F)(F)F

ion formed	atom	deprotonation enthalpy (kJ/mol)
CC([CH-]C#N)C(F)(F)F	C	1521

## O=C(C=CO)COc1ccccc1

ion formed	atom	deprotonation enthalpy (kJ/mol)
O=C(C=C[O-])COc1ccccc1	O	1402
O=C(C=CO)[CH-]Oc1ccccc1	C	1463

## C#CCC(=O)NCCc1ccccc1

ion formed	atom	deprotonation enthalpy (kJ/mol)
C#C[CH-]C(=O)NCCc1ccccc1	C	1475
C#CCC(=O)[N-]CCc1ccccc1	N	1483
[C-]#CCC(=O)NCCc1ccccc1	C	1529

## CS(=O)C1C(=O)NC1OC(F)(F)F

ion formed	atom	deprotonation enthalpy (kJ/mol)
CS(=O)C1C(=O)[N-]C1OC(F)(F)F	N	1392
CS(=O)[C-]1C(=O)NC1OC(F)(F)F	C	1429
[CH2-]S(=O)C1C(=O)NC1OC(F)(F)F	C	1518

## CC(=O)OCC(=N)CN

ion formed	atom	deprotonation enthalpy (kJ/mol)
[CH2-]C(=O)OCC(=N)CN	C	1517
CC(=O)OCC(=N)C[NH-]	N	1598

## C=Cc1[nH]ccc1Cl

ion formed	atom	deprotonation enthalpy (kJ/mol)
C=Cc1[n-]ccc1Cl	N	1445